Deprotonation enthalpies (computed, gas phase, 298.15 K, from a machine-learned potential, ±0.02 eV):

CP(C)C[Si](C)(C)C1CCC1S(=O)(=O)c1ccc[nH]1

ion formed	atom	deprotonation enthalpy (eV)
CP(C)C[Si](C)(C)C1CCC1S(=O)(=O)c1ccc[n-]1	N	14.553
CP(C)C[Si](C)(C)C1CC[C-]1S(=O)(=O)c1ccc[nH]1	C	15.719

CC(=O)NC(=O)C=CCO

ion formed	atom	deprotonation enthalpy (eV)
CC(=O)[N-]C(=O)C=CCO	N	14.730
[CH2-]C(=O)NC(=O)C=CCO	C	15.321

CC(=O)NC1CCCCC1O

ion formed	atom	deprotonation enthalpy (eV)
CC(=O)[N-]C1CCCCC1O	N	15.183
CC(=O)NC1CCCCC1[O-]	O	15.619
[CH2-]C(=O)NC1CCCCC1O	C	15.945

NC(=O)C(N)C(=O)NCOc1ccccc1

ion formed	atom	deprotonation enthalpy (eV)
NC(=O)[C-](N)C(=O)NCOc1ccccc1	C	14.864
NC(=O)C(N)C(=O)[N-]COc1ccccc1	N	14.943
[NH-]C(=O)C(N)C(=O)NCOc1ccccc1	N	15.066

N=C(S)CCN

ion formed	atom	deprotonation enthalpy (eV)
N=C([S-])CCN	S	14.435

CC(=O)OCC=CCC#N

ion formed	atom	deprotonation enthalpy (eV)
CC(=O)OCC=C[CH-]C#N	C	15.085
[CH2-]C(=O)OCC=CCC#N	C	15.730

OCCC(O)CF

ion formed	atom	deprotonation enthalpy (eV)
[O-]C(CF)CCO	O	15.460
[O-]CCC(O)CF	O	15.498